**Proton affinities of FC1C=COC=C1 (computed, isolated molecules, 298.15 K, ±1.8 kJ/mol)**

ion formed,atom,proton affinity (kJ/mol)
FC1C=C[OH+]C=C1,O,698